Calculated acidities (isolated molecules, 298.15 K, from a machine-learned potential, ±0.5 kcal/mol)

**CC(=O)Nc1ccc(C(C)(C)C)nn1**

| ion formed | atom | deprotonation enthalpy (kcal/mol) |
| --- | --- | --- |
| CC(=O)[N-]c1ccc(C(C)(C)C)nn1 | N | 346.5 |
| [CH2-]C(=O)Nc1ccc(C(C)(C)C)nn1 | C | 361.4 |

**C#CCCC(C)C(C)C**

| ion formed | atom | deprotonation enthalpy (kcal/mol) |
| --- | --- | --- |
| [C-]#CCCC(C)C(C)C | C | 378.8 |

**C=CC1=CC1CC(=O)O**

| ion formed | atom | deprotonation enthalpy (kcal/mol) |
| --- | --- | --- |
| C=CC1=CC1CC(=O)[O-] | O | 344.3 |
| C=CC1=CC1[CH-]C(=O)O | C | 367.1 |